## Bonds broken and formed, calculated (isolated molecules, 298.15 K, bond dissociation enthalpies in kJ/mol, ±1.9 kJ/mol)

CC(=O)NC(Cl)Cl + hydrogen fluoride (F) → fluoromethane (CF) + O=CNC(Cl)Cl: ΔH 88.4 kJ/mol
  broken: C-C in CC(=O)NC(Cl)Cl 378.2, F-H in hydrogen fluoride (F) 570.3
  formed: C-F in fluoromethane (CF) 461.5, C-H in O=CNC(Cl)Cl 398.6

CC(=O)OC(Cl)Cl + hydrogen fluoride (F) → FC(Cl)Cl + acetic acid (CC(=O)O): ΔH 7.1 kJ/mol
  broken: C-O in CC(=O)OC(Cl)Cl 347.2, F-H in hydrogen fluoride (F) 570.3
  formed: C-F in FC(Cl)Cl 453.1, O-H in acetic acid (CC(=O)O) 457.3

CC(C)(C)C(Cl)Cl + chloromethane (CCl) → ethane (CC) + CC(C)(Cl)C(Cl)Cl: ΔH -4.0 kJ/mol
  broken: C-C in CC(C)(C)C(Cl)Cl 360.1, C-Cl in chloromethane (CCl) 349.7
  formed: C-C in ethane (CC) 376.5, C-Cl in CC(C)(Cl)C(Cl)Cl 337.3

CC(C)C(Cl)Cl + methane (C) → CCC(C)C(Cl)Cl + hydrogen ([H][H]): ΔH 54.7 kJ/mol
  broken: C-H in CC(C)C(Cl)Cl 428.5, C-H in methane (C) 438.0
  formed: C-C in CCC(C)C(Cl)Cl 376.4, H-H in hydrogen ([H][H]) 435.4

CSC(Cl)Cl + hydrogen bromide (Br) → ClC(Cl)Br + methanethiol (CS): ΔH 38.6 kJ/mol
  broken: C-S in CSC(Cl)Cl 283.3, Br-H in hydrogen bromide (Br) 364.7
  formed: C-Br in ClC(Cl)Br 249.1, S-H in methanethiol (CS) 360.3

ClC(Cl)Br + ammonia (N) → NC(Cl)Br + hydrogen chloride (Cl): ΔH -36.9 kJ/mol
  broken: C-Cl in ClC(Cl)Br 311.7, N-H in ammonia (N) 448.6
  formed: C-N in NC(Cl)Br 366.1, Cl-H in hydrogen chloride (Cl) 431.1

ClC(Cl)C1CC1 + hydrogen peroxide (OO) → hydroxycyclopropane (OC1CC1) + OC(Cl)Cl: ΔH -212.9 kJ/mol
  broken: C-C in ClC(Cl)C1CC1 405.9, O-O in hydrogen peroxide (OO) 209.5
  formed: C-O in hydroxycyclopropane (OC1CC1) 429.6, C-O in OC(Cl)Cl 398.7

ClC(Cl)C1CCC1 + hydrogen bromide (Br) → bromocyclobutane (BrC1CCC1) + dichloromethane (ClCCl): ΔH 35.3 kJ/mol
  broken: C-C in ClC(Cl)C1CCC1 377.0, Br-H in hydrogen bromide (Br) 364.7
  formed: C-Br in bromocyclobutane (BrC1CCC1) 305.6, C-H in dichloromethane (ClCCl) 400.8

ClC(Cl)Cc1ccccc1 + hydrogen fluoride (F) → FCC(Cl)Cl + benzene (c1ccccc1): ΔH 68.6 kJ/mol
  broken: C-C in ClC(Cl)Cc1ccccc1 433.7, F-H in hydrogen fluoride (F) 570.3
  formed: C-F in FCC(Cl)Cl 464.4, C-H in benzene (c1ccccc1) 471.0